# Computed vibrations of O=C(O)C(=O)COC(F)(F)F, C4H3F3O4 (isolated molecules, harmonic)

Vibrational wavenumbers, cm⁻¹: 44, 50, 62, 102, 177, 246, 277, 354, 378, 447, 476, 530, 609, 626, 658, 687, 714, 729, 842, 873, 1019, 1066, 1150, 1200, 1233, 1248, 1321, 1335, 1393, 1435, 1472, 1798, 1841, 3080, 3132, 3680
Zero-point energy: 51.9 kcal/mol
Entropy at 298.15 K (vibrations below 60 cm^-1 counted as 60): 423.7 J/(mol K)
Rotational constants (GHz): 2.645, 0.572, 0.526